Calculated tautomeric equilibria (isolated molecules, 298.15 K, machine-learned potential, ±0.3 kcal/mol)

tautomer A: tautomer B; ΔH (A to B) (kcal/mol); ΔG (A to B) (kcal/mol)
NCC(=O)CS: NCC(O)=CS; 6.3; 7.1
NCC(=O)CS: NC=C(O)CS; 5.4; 6.3
NCC(=O)CS: NCC(O)C=S; 12.7; 13.8
NCC(=O)CS: N=CC(O)CS; 5.8; 7.1
CC(Cl)C=O: CC(Cl)=CO; 4.2; 4.7
C#Cc1ccccc1O: C#CC1=CC=CCC1=O; 21.7; 20.6
CC(=O)N1C=CC=CC1: C=C(O)N1C=CC=CC1; 22.8; 22.9
COOCOC(C)=O: C=C(O)OCOOC; 24.8; 25.7
CN(CN)C(=O)CC=O: CN(CN)C(O)=CC=O; 1.0; 1.6
CN(CN)C(=O)CC=O: CN(CN)C(=O)C=CO; -3.8; -3.4